Bond dissociation enthalpies (calculated, isolated molecules, 298.15 K, ±0.02 eV):

**C=NC(=O)COC(C)=O**

bond: radicals formed | bond dissociation enthalpy (eV)
- C-O: C=NC(=O)C[O] + acetyl radical, C[C]=O | 4.403
- C-H: [CH]=NC(=O)COC(C)=O + hydrogen atom, [H] | 4.312
- C-H: [CH2]C(=O)OCC(=O)N=C + hydrogen atom, [H] | 4.283
- C-C: C=NC(=O)CO[C]=O + methyl radical, [CH3] | 4.190
- C-H: C=NC(=O)[CH]OC(C)=O + hydrogen atom, [H] | 3.960
- C-O: [CH2]C(=O)N=C + CC([O])=O | 3.572
- C-N: C=[N] + CC(=O)OC[C]=O | 3.253
- C-C: C=N[C]=O + [CH2]OC(C)=O | 2.977

**CC(=O)OC(C)[N+](=O)[O-]**

- C-H: [CH2]C(OC(C)=O)[N+](=O)[O-] + hydrogen atom, [H] | 4.494
- C-O: acetyl radical, C[C]=O + CC([O])[N+](=O)[O-] | 4.312
- C-H: [CH2]C(=O)OC(C)[N+](=O)[O-] + hydrogen atom, [H] | 4.284
- C-H: C[C](OC(C)=O)[N+](=O)[O-] + hydrogen atom, [H] | 4.224
- C-C: methyl radical, [CH3] + CC(O[C]=O)[N+](=O)[O-] | 4.215
- C-C: CC(=O)O[CH][N+](=O)[O-] + methyl radical, [CH3] | 4.038
- C-O: CC([O])=O + C[CH][N+](=O)[O-] | 3.709
- C-N: C[CH]OC(C)=O + O=[N+][O-] | 2.608